Calculated bonds broken and formed (gas phase, 298.15 K, bond dissociation enthalpies in kJ/mol, from a machine-learned potential, ±2 kJ/mol)

C#CCCC(=S)c1ccc(Cl)cc1 + C (methane) -> C#CCCC + S=Cc1ccc(Cl)cc1
Broken: C-C in C#CCCC(=S)c1ccc(Cl)cc1 347, C-H in C (methane) 438
Formed: C-C in C#CCCC 379, C-H in S=Cc1ccc(Cl)cc1 386
ΔH = 785 - 765 = 20 kJ/mol